## Geometry, calculated (gas phase, Å, at the energy minimum)

29
C12H11ClN3OP
C -1.66 -0.43 1.19
H -3.37 1.22 2.60
P 2.55 0.58 -0.56
C -1.33 0.86 0.90
H -3.93 2.63 1.66
N 1.51 -2.04 0.11
C 1.22 0.13 -2.96
C -0.06 1.20 0.34
H 3.30 0.03 -2.82
N 0.25 0.48 -3.49
C 0.87 0.24 0.08
N 1.29 -3.31 0.35
H 3.14 2.52 -1.87
C 2.34 2.31 -1.17
C 0.10 -3.69 0.88
Cl 2.52 3.47 0.18
H -3.99 1.01 0.94
H 2.43 -1.32 -2.06
C -0.70 -1.45 0.93
C 0.55 -1.12 0.38
C 2.42 -0.24 -2.24
H 0.11 2.25 0.15
H -1.84 -3.17 1.60
C -0.91 -2.81 1.18
H 1.38 2.50 -1.64
H -2.62 -0.71 1.61
H 0.01 -4.75 1.05
O -2.14 1.93 1.08
C -3.43 1.67 1.60

Structure: COc1cc([P@](CCl)CC#N)c2nnccc2c1

17
C7H8FN
N -3.50 -3.06 0.76
C 0.67 0.61 -0.79
F 0.21 2.83 -1.43
H 1.72 2.36 -0.20
C 1.35 -0.25 0.24
H 2.22 0.16 0.74
H -2.15 0.12 0.54
H 1.40 -1.31 0.05
C -2.51 -2.47 0.75
C 0.02 0.36 0.56
C -1.22 -0.43 0.62
H -0.37 -2.36 0.84
C -1.26 -1.76 0.74
C 1.22 1.96 -1.08
H 1.93 1.93 -1.91
H 0.22 0.09 -1.63
H 0.03 1.22 1.21

Structure: N#C/C=C/[C@H]1C[C@@H]1CF

44
C14H24F3NSSi
C 0.14 -0.08 -0.18
H 0.09 -0.85 -2.08
H -1.82 -2.74 0.18
H -2.12 2.19 2.13
F -3.71 -1.99 2.29
H 0.67 2.43 -3.82
H 2.70 1.39 1.43
H -1.96 -1.90 -2.13
H 2.21 -1.86 -2.15
H 3.36 -2.27 0.92
S -0.13 0.86 2.37
H -2.63 0.08 1.00
H -1.03 1.27 -2.54
H 1.67 2.67 -2.29
C -0.07 1.44 -0.55
N -0.33 -1.05 -1.18
H 3.11 1.78 -0.24
H 0.81 1.98 -0.20
C -0.52 -0.45 1.18
H -0.63 3.11 1.94
H 2.18 -1.68 2.09
H 4.09 0.63 0.66
H -3.38 -1.95 -0.09
C 0.78 2.28 -2.75
H -2.30 -0.27 -1.54
C -1.77 -1.21 -1.31
H -2.19 1.61 -0.16
C 2.33 -1.93 1.04
C -2.50 -1.41 2.44
C -2.31 -1.78 -0.01
H 1.68 -2.77 0.78
H 2.40 -0.14 -2.54
H -1.35 3.13 -0.26
H 3.72 -1.03 -1.78
F -1.68 -2.36 2.91
C -1.27 2.11 0.12
F -2.65 -0.51 3.41
C -2.02 -0.81 1.13
C -1.14 2.19 1.65
Si 2.03 -0.47 -0.09
H -0.01 -1.33 1.57
C 2.63 -0.91 -1.81
C 3.07 0.98 0.50
C -0.15 1.64 -2.04

Structure: C=C[C@H]1CCS[C@H]2[C@H](C(F)(F)F)CCN[C@@]12[Si](C)(C)C

44
C14H24F3NSSi
H -1.01 -0.74 -3.06
H 2.36 3.23 0.24
C 0.41 2.47 0.77
C -0.04 -0.01 0.31
H -2.77 -1.85 0.64
H 0.99 0.95 -1.33
H 0.58 -3.23 1.17
C 1.93 2.44 0.86
H -0.33 -2.76 -0.26
H -0.27 0.87 4.76
H -3.13 1.54 -1.83
H 0.05 3.32 1.35
C 1.76 -2.27 -0.35
C 0.47 -2.45 0.43
H -1.46 2.05 -1.98
S 2.63 0.83 0.39
H 0.10 2.65 -0.26
Si -1.68 -0.09 -0.73
H 2.25 2.61 1.89
H -1.43 -2.18 -2.13
C -0.25 1.20 1.29
N 0.18 -1.21 1.14
H 0.75 -1.32 -1.97
H 1.98 -3.18 -0.92
C 0.19 0.91 2.70
H -3.01 -0.26 1.38
F 2.70 0.16 -2.98
H -0.58 -1.33 1.79
H -2.34 2.32 -0.47
H 2.58 -2.08 0.34
C 1.22 0.20 -0.57
H -1.33 1.40 1.36
C -2.19 1.62 -1.29
C -2.97 -0.80 0.43
C -1.68 -1.13 -2.29
C 1.59 -1.10 -1.30
H 1.22 0.60 2.84
H -1.66 1.33 3.63
H -2.69 -1.10 -2.71
C 2.76 -0.97 -2.25
F 2.76 -1.99 -3.12
H -3.96 -0.73 -0.03
C -0.62 1.04 3.75
F 3.95 -0.99 -1.64

Structure: C=C[C@H]1CCS[C@H]2[C@@H](C(F)(F)F)CCN[C@@]12[Si](C)(C)C

44
C14H24F3NSSi
H 2.21 -0.60 0.65
H -1.29 0.65 -2.92
C 0.23 -0.28 0.19
H 2.37 -1.36 -2.07
F -0.71 3.89 1.95
H 2.63 1.80 -2.40
H -1.01 2.16 -2.07
H -1.15 -1.48 -1.92
C -1.31 -1.99 -0.97
C -2.60 -1.47 -0.36
C 0.47 1.42 2.63
H 0.82 -1.68 -2.85
H -1.62 -4.06 0.70
C -0.89 2.88 1.09
S -2.52 0.30 -0.01
H -3.43 -1.59 -1.05
H 0.78 -2.20 -0.61
H 1.90 1.82 1.07
H 0.31 0.64 3.38
H -1.17 -0.49 1.75
C -0.08 -1.80 -0.07
C 1.66 1.02 1.77
C -0.81 1.55 1.81
C -0.51 1.34 -2.59
F -2.08 3.08 0.52
H -2.84 -2.00 0.56
F 0.03 3.03 0.12
C -0.16 -2.60 1.21
H 0.52 -2.28 1.99
H 2.53 0.87 2.41
C -0.92 -3.67 1.42
C -0.99 0.27 0.97
H 1.90 -0.45 -3.48
H -1.66 1.59 2.49
H 2.02 2.65 -0.99
Si 0.78 0.50 -1.53
H -0.01 1.74 -3.47
C 2.25 1.66 -1.38
H 0.68 2.35 3.16
H -0.86 -4.21 2.36
H 3.06 1.23 -0.80
N 1.38 -0.26 1.12
C 1.52 -0.90 -2.56
H -1.42 -3.05 -1.20

Structure: C=C[C@H]1CCS[C@@H]2[C@H](C(F)(F)F)CCN[C@@]12[Si](C)(C)C

21
C7H11NO2
C 2.39 0.46 1.25
O -0.48 0.35 -2.77
H -1.54 -1.29 -3.45
H -0.41 0.59 3.09
H -1.28 0.06 -4.59
H 2.62 0.81 0.25
C -0.62 0.08 -1.47
H -1.46 -0.98 1.51
H 2.99 1.03 1.97
H -2.40 -1.11 -1.08
C -1.51 -0.20 -3.56
O 0.38 0.58 -0.71
H 1.28 0.76 3.59
H -2.48 0.22 -3.28
H 2.66 -0.60 1.33
N 0.98 0.69 1.54
H 0.68 -0.81 3.02
C -1.52 -0.61 -0.73
C -1.02 -0.54 0.63
C 0.61 0.28 2.88
C 0.12 0.20 0.58

Structure: COc1ccc(N(C)C)o1